Vibrations, calculated (isolated molecules, harmonic)

**O=C1N[C@H](c2ccc(C(F)(F)F)cc2)[C@@H]1Cl, C10H7ClF3NO**

Frequencies (harmonic, cm-1): 5, 33, 40, 49, 110, 147, 173, 214, 233, 268, 322, 400, 407, 413, 436, 462, 498, 546, 585, 609, 631, 643, 662, 734, 757, 791, 801, 852, 859, 898, 931, 978, 995, 1006, 1036, 1045, 1092, 1130, 1155, 1180, 1186, 1205, 1209, 1238, 1260, 1285, 1325, 1341, 1359, 1384, 1392, 1456, 1561, 1634, 1671, 1875, 3061, 3135, 3179, 3196, 3212, 3216, 3619
Zero-point energy: 98.8 kcal/mol
Entropy at 298.15 K (vibrations below 60 cm^-1 counted as 60): 497.0 J/(mol K)
Rotational constants (GHz): 1.192, 0.211, 0.206

**CN(C)[C@H](O)Cl, C3H8ClNO**

Frequencies (harmonic, cm-1): 107, 176, 204, 231, 295, 316, 352, 386, 438, 546, 652, 866, 1065, 1082, 1127, 1175, 1192, 1200, 1269, 1320, 1389, 1443, 1449, 1492, 1497, 1506, 1512, 1538, 3004, 3011, 3098, 3112, 3120, 3139, 3172, 3839
Zero-point energy: 73.4 kcal/mol
Entropy at 298.15 K (vibrations below 60 cm^-1 counted as 60): 353.3 J/(mol K)
Rotational constants (GHz): 3.575, 2.308, 1.856

**CN(C)[C@H]1CC[C@@H](COc2nnoc2C(F)F)CS1, C11H17F2N3O2S**

Frequencies (harmonic, cm-1): 12, 15, 23, 42, 71, 75, 90, 128, 136, 185, 197, 215, 224, 240, 246, 276, 307, 328, 347, 374, 386, 415, 434, 461, 474, 509, 526, 584, 616, 676, 682, 723, 727, 752, 778, 824, 835, 846, 878, 919, 968, 977, 1007, 1025, 1047, 1064, 1071, 1101, 1105, 1112, 1119, 1136, 1138, 1181, 1186, 1190, 1204, 1227, 1247, 1263, 1285, 1297, 1307, 1325, 1342, 1362, 1368, 1382, 1384, 1390, 1410, 1412, 1438, 1447, 1469, 1476, 1491, 1492, 1496, 1499, 1505, 1508, 1512, 1521, 1700, 2977, 2983, 3023, 3024, 3032, 3040, 3045, 3054, 3072, 3080, 3090, 3096, 3116, 3116, 3118, 3124, 3140
Zero-point energy: 181.4 kcal/mol
Entropy at 298.15 K (vibrations below 60 cm^-1 counted as 60): 592.8 J/(mol K)
Rotational constants (GHz): 0.672, 0.151, 0.146

**N[C@H]1[C@H](N[C@H](O)c2ncn[nH]2)[C@@]2(Cl)CCO[C@@H]2C[C@H]1O, C11H18ClN5O3**

Frequencies (harmonic, cm-1): 30, 37, 58, 69, 108, 111, 140, 160, 192, 195, 207, 234, 261, 268, 289, 297, 317, 337, 373, 386, 420, 443, 451, 500, 524, 539, 585, 595, 629, 642, 686, 699, 714, 726, 751, 818, 839, 853, 874, 894, 904, 939, 946, 975, 979, 1012, 1015, 1036, 1046, 1063, 1066, 1076, 1105, 1131, 1134, 1148, 1159, 1166, 1180, 1204, 1211, 1214, 1219, 1237, 1240, 1254, 1277, 1297, 1304, 1306, 1314, 1324, 1341, 1363, 1373, 1375, 1398, 1405, 1406, 1427, 1434, 1441, 1490, 1490, 1493, 1515, 1530, 1537, 1604, 1663, 2970, 3008, 3015, 3033, 3054, 3059, 3066, 3081, 3111, 3112, 3155, 3271, 3425, 3486, 3559, 3567, 3675, 3848
Zero-point energy: 198.0 kcal/mol
Entropy at 298.15 K (vibrations below 60 cm^-1 counted as 60): 570.4 J/(mol K)
Rotational constants (GHz): 0.533, 0.202, 0.166

**N[C@H]1[C@H](N[C@@H](O)c2ncn[nH]2)[C@]2(Cl)CCO[C@H]2C[C@H]1O, C11H18ClN5O3**

Frequencies (harmonic, cm-1): 34, 40, 57, 93, 103, 136, 152, 164, 178, 185, 205, 235, 252, 271, 315, 325, 333, 366, 380, 411, 430, 464, 482, 507, 526, 576, 590, 617, 628, 683, 692, 714, 722, 747, 796, 810, 822, 852, 858, 898, 904, 926, 953, 979, 987, 1017, 1024, 1040, 1050, 1068, 1076, 1081, 1105, 1120, 1134, 1142, 1158, 1173, 1184, 1198, 1208, 1211, 1226, 1232, 1261, 1276, 1295, 1299, 1305, 1308, 1331, 1342, 1354, 1358, 1372, 1374, 1397, 1399, 1424, 1425, 1427, 1452, 1467, 1496, 1499, 1512, 1534, 1539, 1605, 1660, 2956, 3014, 3041, 3049, 3060, 3061, 3075, 3080, 3106, 3123, 3143, 3273, 3466, 3510, 3512, 3554, 3671, 3765
Zero-point energy: 198.7 kcal/mol
Entropy at 298.15 K (vibrations below 60 cm^-1 counted as 60): 562.2 J/(mol K)
Rotational constants (GHz): 0.552, 0.196, 0.166

**C=C(/C=C\C1CC1)C(C)C, C10H16**

Frequencies (harmonic, cm-1): 26, 52, 70, 155, 165, 208, 242, 250, 277, 298, 330, 400, 457, 507, 614, 678, 728, 765, 783, 799, 837, 869, 915, 921, 931, 934, 964, 974, 981, 991, 1050, 1075, 1085, 1136, 1142, 1164, 1198, 1206, 1220, 1282, 1290, 1340, 1349, 1351, 1400, 1419, 1450, 1473, 1474, 1494, 1497, 1510, 1512, 1517, 1675, 1689, 3031, 3034, 3036, 3105, 3110, 3112, 3117, 3128, 3140, 3143, 3148, 3160, 3194, 3230, 3231, 3244
Zero-point energy: 146.2 kcal/mol
Entropy at 298.15 K (vibrations below 60 cm^-1 counted as 60): 438.5 J/(mol K)
Rotational constants (GHz): 2.778, 0.638, 0.610